**Computed electron affinities of radicals (isolated molecules, 298.15 K, ±0.5 kcal/mol)**

| radical | anion | electron affinity (kcal/mol) |
| --- | --- | --- |
| O=C(O)[N]c1ncsn1 | O=C(O)[N-]c1ncsn1 | 83.2 |
| [O]C(=O)Nc1ncsn1 | O=C([O-])Nc1ncsn1 | 87.5 |